**Gate cut from copper chloride, Cu12Cl12, calculated**

Root-mean-square spreads of the atoms along three axes (Å): as cut 6.1 × 2.2 × 1.0, relaxed 2.7 × 2.0 × 1.5

Energy released: 14.6 eV, ±2%

As cut (Å):
Cu (-10.62, 0.01, 5.32); Cl (-9.31, -1.32, 3.99); Cu (-7.97, -2.67, 5.31); Cu (-7.98, 0.02, 2.64); Cl (-6.66, -1.31, 1.34); Cl (-6.62, -1.31, 6.65); Cl (-6.61, 1.34, 3.97); Cu (-5.33, 0.00, -0.01); Cu (-5.34, 0.01, 5.35); Cl (-3.96, -1.31, 3.96); Cu (-2.62, -2.66, 5.32); Cl (-1.34, -1.33, 6.64); Cu (0.02, -0.03, 5.32); Cl (1.33, -1.30, 3.97); Cu (2.64, -2.63, 5.33); Cl (4.02, -1.34, 1.33); Cl (3.99, -1.32, 6.63); Cu (5.31, -2.64, 2.63); Cu (5.28, 0.03, -0.02); Cu (5.33, 0.00, 5.28); Cl (6.65, -1.35, -1.31); Cl (6.64, -1.31, 3.98); Cu (7.97, -2.67, 5.27); Cl (9.31, -1.31, 6.65)

Relaxed (Å):
Cu (-4.44, -0.79, 4.04); Cl (-5.21, -2.39, 5.31); Cu (-4.09, -1.11, 6.62); Cu (-1.89, -0.17, 3.12); Cl (-3.01, -1.89, 2.17); Cl (-3.12, 0.56, 7.60); Cl (-3.98, 1.32, 3.47); Cu (-1.38, -2.83, 3.18); Cu (-3.35, 1.09, 5.52); Cl (-0.48, 0.65, 4.67); Cu (-1.36, -1.08, 5.61); Cl (-1.75, -2.93, 6.65); Cu (0.37, -2.67, 6.83); Cl (0.31, -3.96, 3.85); Cu (0.98, 1.28, 2.18); Cl (1.26, -2.50, -0.05); Cl (2.90, 1.66, 3.01); Cu (1.02, -3.12, 2.00); Cu (0.18, -0.80, 0.62); Cu (3.15, -0.44, 2.99); Cl (-0.87, 1.01, 1.11); Cl (3.55, -2.54, 2.97); Cu (2.88, -2.42, 5.00); Cl (2.46, -2.32, 7.09)